## Enthalpies of homolysis, calculated (gas phase, 298.15 K, ±2 kJ/mol)

### CCc1cccc(C(=O)CC(=O)OC)c1

bond: radicals formed | enthalpy of homolysis (kJ/mol)
C-C: methyl radical, [CH3] + [CH2]c1cccc(C(=O)CC(=O)OC)c1 | 326.7
C-C: ethyl radical, [CH2]C + COC(=O)CC(=O)c1c[c]ccc1 | 430.5
C-C: CCc1c[c]ccc1 + COC(=O)C[C]=O | 415.8
C-C: CCc1cccc([C]=O)c1 + [CH2]C(=O)OC | 330.6
C-C: [CH2]C(=O)c1cccc(CC)c1 + CO[C]=O | 363.3
C-O: CCc1cccc(C(=O)C[C]=O)c1 + methoxy radical, C[O] | 425.1
C-O: CCc1cccc(C(=O)CC([O])=O)c1 + methyl radical, [CH3] | 371.7
C-H: [CH2]Cc1cccc(C(=O)CC(=O)OC)c1 + hydrogen atom, [H] | 426.9
C-H: C[CH]c1cccc(C(=O)CC(=O)OC)c1 + hydrogen atom, [H] | 367.1
C-H: CCc1[c]ccc(C(=O)CC(=O)OC)c1 + hydrogen atom, [H] | 471.7
C-H: CCc1c[c]cc(C(=O)CC(=O)OC)c1 + hydrogen atom, [H] | 471.1
C-H: CCc1cc[c]c(C(=O)CC(=O)OC)c1 + hydrogen atom, [H] | 471.1
C-H: CCc1cccc(C(=O)[CH]C(=O)OC)c1 + hydrogen atom, [H] | 401.3
C-H: [CH2]OC(=O)CC(=O)c1cccc(CC)c1 + hydrogen atom, [H] | 417.5
C-H: CCc1[c]c(C(=O)CC(=O)OC)ccc1 + hydrogen atom, [H] | 466.3

### CCc1cccc(C(=O)CC(C)(C)C)c1

C-C: methyl radical, [CH3] + [CH2]c1cccc(C(=O)CC(C)(C)C)c1 | 325.5
C-C: ethyl radical, [CH2]C + CC(C)(C)CC(=O)c1c[c]ccc1 | 428.3
C-C: CCc1c[c]ccc1 + CC(C)(C)C[C]=O | 404.3
C-C: CCc1cccc([C]=O)c1 + [CH2]C(C)(C)C | 349.6
C-C: [CH2]C(=O)c1cccc(CC)c1 + tert-butyl radical, C[C](C)C | 336.6
C-C: CCc1cccc(C(=O)C[C](C)C)c1 + methyl radical, [CH3] | 359.4
C-H: [CH2]Cc1cccc(C(=O)CC(C)(C)C)c1 + hydrogen atom, [H] | 425.6
C-H: C[CH]c1cccc(C(=O)CC(C)(C)C)c1 + hydrogen atom, [H] | 366.4
C-H: CCc1[c]ccc(C(=O)CC(C)(C)C)c1 + hydrogen atom, [H] | 471.2
C-H: CCc1c[c]cc(C(=O)CC(C)(C)C)c1 + hydrogen atom, [H] | 471.0
C-H: CCc1cc[c]c(C(=O)CC(C)(C)C)c1 + hydrogen atom, [H] | 466.9
C-H: CCc1cccc(C(=O)[CH]C(C)(C)C)c1 + hydrogen atom, [H] | 386.8
C-H: [CH2]C(C)(C)CC(=O)c1cccc(CC)c1 + hydrogen atom, [H] | 428.2
C-H: CCc1[c]c(C(=O)CC(C)(C)C)ccc1 + hydrogen atom, [H] | 464.5

### CCc1cccc(C(=O)CC(C)C)c1

C-C: methyl radical, [CH3] + [CH2]c1cccc(C(=O)CC(C)C)c1 | 325.7
C-C: ethyl radical, [CH2]C + CC(C)CC(=O)c1c[c]ccc1 | 428.5
C-C: CCc1c[c]ccc1 + CC(C)C[C]=O | 409.1
C-C: CCc1cccc([C]=O)c1 + [CH2]C(C)C | 353.0
C-C: [CH2]C(=O)c1cccc(CC)c1 + isopropyl radical, C[CH]C | 345.9
C-C: C[CH]CC(=O)c1cccc(CC)c1 + methyl radical, [CH3] | 370.1
C-H: [CH2]Cc1cccc(C(=O)CC(C)C)c1 + hydrogen atom, [H] | 425.7
C-H: C[CH]c1cccc(C(=O)CC(C)C)c1 + hydrogen atom, [H] | 366.5
C-H: CCc1[c]ccc(C(=O)CC(C)C)c1 + hydrogen atom, [H] | 471.2
C-H: CCc1c[c]cc(C(=O)CC(C)C)c1 + hydrogen atom, [H] | 471.3
C-H: CCc1cc[c]c(C(=O)CC(C)C)c1 + hydrogen atom, [H] | 468.1
C-H: CCc1cccc(C(=O)[CH]C(C)C)c1 + hydrogen atom, [H] | 385.2
C-H: CCc1cccc(C(=O)C[C](C)C)c1 + hydrogen atom, [H] | 404.3
C-H: [CH2]C(C)CC(=O)c1cccc(CC)c1 + hydrogen atom, [H] | 426.0
C-H: CCc1[c]c(C(=O)CC(C)C)ccc1 + hydrogen atom, [H] | 466.5

### CCc1cccc(C(=O)CC(F)(F)F)c1

C-C: methyl radical, [CH3] + [CH2]c1cccc(C(=O)CC(F)(F)F)c1 | 327.7
C-C: ethyl radical, [CH2]C + O=C(CC(F)(F)F)c1c[c]ccc1 | 430.5
C-C: CCc1c[c]ccc1 + O=[C]CC(F)(F)F | 412.0
C-C: CCc1cccc([C]=O)c1 + [CH2]C(F)(F)F | 348.5
C-C: [CH2]C(=O)c1cccc(CC)c1 + F[C](F)F | 384.5
C-F: CCc1cccc(C(=O)C[C](F)F)c1 + fluorine atom, [F] | 529.5
C-H: [CH2]Cc1cccc(C(=O)CC(F)(F)F)c1 + hydrogen atom, [H] | 427.7
C-H: C[CH]c1cccc(C(=O)CC(F)(F)F)c1 + hydrogen atom, [H] | 366.9
C-H: CCc1[c]ccc(C(=O)CC(F)(F)F)c1 + hydrogen atom, [H] | 472.1
C-H: CCc1c[c]cc(C(=O)CC(F)(F)F)c1 + hydrogen atom, [H] | 473.0
C-H: CCc1cc[c]c(C(=O)CC(F)(F)F)c1 + hydrogen atom, [H] | 468.1
C-H: CCc1cccc(C(=O)[CH]C(F)(F)F)c1 + hydrogen atom, [H] | 411.7
C-H: CCc1[c]c(C(=O)CC(F)(F)F)ccc1 + hydrogen atom, [H] | 467.2

### CCc1cccc(C(=O)CC2CC2)c1

C-C: methyl radical, [CH3] + [CH2]c1cccc(C(=O)CC2CC2)c1 | 326.4
C-C: ethyl radical, [CH2]C + O=C(CC1CC1)c1c[c]ccc1 | 428.4
C-C: CCc1c[c]ccc1 + O=[C]CC1CC1 | 408.9
C-C: CCc1cccc([C]=O)c1 + [CH2]C1CC1 | 338.4
C-C: [CH2]C(=O)c1cccc(CC)c1 + [CH]1CC1 | 388.0
C-H: [CH2]Cc1cccc(C(=O)CC2CC2)c1 + hydrogen atom, [H] | 426.9
C-H: C[CH]c1cccc(C(=O)CC2CC2)c1 + hydrogen atom, [H] | 366.4
C-H: CCc1[c]ccc(C(=O)CC2CC2)c1 + hydrogen atom, [H] | 471.2
C-H: CCc1c[c]cc(C(=O)CC2CC2)c1 + hydrogen atom, [H] | 471.1
C-H: CCc1cc[c]c(C(=O)CC2CC2)c1 + hydrogen atom, [H] | 468.1
C-H: CCc1cccc(C(=O)[CH]C2CC2)c1 + hydrogen atom, [H] | 367.7
C-H: CCc1cccc(C(=O)C[C]2CC2)c1 + hydrogen atom, [H] | 445.7
C-H: CCc1cccc(C(=O)CC2[CH]C2)c1 + hydrogen atom, [H] | 454.7
C-H: CCc1[c]c(C(=O)CC2CC2)ccc1 + hydrogen atom, [H] | 466.6

### CCc1cccc(C(=O)CC=O)c1

C-C: methyl radical, [CH3] + [CH2]c1cccc(C(=O)CC=O)c1 | 331.2
C-C: ethyl radical, [CH2]C + O=CCC(=O)c1c[c]ccc1 | 430.1
C-C: CCc1c[c]ccc1 + O=[C]CC=O | 414.5
C-C: CCc1cccc([C]=O)c1 + [CH2]C=O | 317.0
C-C: [CH2]C(=O)c1cccc(CC)c1 + formyl radical, [CH]=O | 321.0
C-H: [CH2]Cc1cccc(C(=O)CC=O)c1 + hydrogen atom, [H] | 426.7
C-H: C[CH]c1cccc(C(=O)CC=O)c1 + hydrogen atom, [H] | 366.4
C-H: CCc1[c]ccc(C(=O)CC=O)c1 + hydrogen atom, [H] | 471.5
C-H: CCc1c[c]cc(C(=O)CC=O)c1 + hydrogen atom, [H] | 471.8
C-H: CCc1cc[c]c(C(=O)CC=O)c1 + hydrogen atom, [H] | 470.8
C-H: CCc1cccc(C(=O)[CH]C=O)c1 + hydrogen atom, [H] | 376.7
C-H: CCc1cccc(C(=O)C[C]=O)c1 + hydrogen atom, [H] | 379.0
C-H: CCc1[c]c(C(=O)CC=O)ccc1 + hydrogen atom, [H] | 468.9

### CCc1cccc(C(=O)CCN)c1

C-C: methyl radical, [CH3] + [CH2]c1cccc(C(=O)CCN)c1 | 326.4
C-C: ethyl radical, [CH2]C + NCCC(=O)c1c[c]ccc1 | 428.6
C-C: CCc1c[c]ccc1 + NCC[C]=O | 412.4
C-C: CCc1cccc([C]=O)c1 + [CH2]CN | 359.1
C-C: [CH2]C(=O)c1cccc(CC)c1 + [CH2]N | 328.1
C-N: [CH2]CC(=O)c1cccc(CC)c1 + amino radical, [NH2] | 363.6
C-H: [CH2]Cc1cccc(C(=O)CCN)c1 + hydrogen atom, [H] | 426.1
C-H: C[CH]c1cccc(C(=O)CCN)c1 + hydrogen atom, [H] | 367.1
C-H: CCc1[c]ccc(C(=O)CCN)c1 + hydrogen atom, [H] | 471.2
C-H: CCc1c[c]cc(C(=O)CCN)c1 + hydrogen atom, [H] | 471.2
C-H: CCc1cc[c]c(C(=O)CCN)c1 + hydrogen atom, [H] | 468.9
C-H: CCc1cccc(C(=O)[CH]CN)c1 + hydrogen atom, [H] | 391.4
C-H: CCc1cccc(C(=O)C[CH]N)c1 + hydrogen atom, [H] | 386.4
N-H: CCc1cccc(C(=O)CC[NH])c1 + hydrogen atom, [H] | 423.6
C-H: CCc1[c]c(C(=O)CCN)ccc1 + hydrogen atom, [H] | 467.4

### CCc1cccc(C(=O)CCc2ccccc2)c1

C-C: methyl radical, [CH3] + [CH2]c1cccc(C(=O)CCc2ccccc2)c1 | 328.7
C-C: ethyl radical, [CH2]C + O=C(CCc1ccccc1)c1c[c]ccc1 | 430.7
C-C: CCc1c[c]ccc1 + O=[C]CCc1ccccc1 | 412.7
C-C: CCc1cccc([C]=O)c1 + [CH2]Cc1ccccc1 | 357.7
C-C: [CH2]C(=O)c1cccc(CC)c1 + benzyl radical, [CH2]c1ccccc1 | 305.7
C-C: [CH2]CC(=O)c1cccc(CC)c1 + phenyl radical, [c]1ccccc1 | 433.0
C-H: [CH2]Cc1cccc(C(=O)CCc2ccccc2)c1 + hydrogen atom, [H] | 426.3
C-H: C[CH]c1cccc(C(=O)CCc2ccccc2)c1 + hydrogen atom, [H] | 369.8
C-H: CCc1[c]ccc(C(=O)CCc2ccccc2)c1 + hydrogen atom, [H] | 470.9
C-H: CCc1c[c]cc(C(=O)CCc2ccccc2)c1 + hydrogen atom, [H] | 470.5
C-H: CCc1cc[c]c(C(=O)CCc2ccccc2)c1 + hydrogen atom, [H] | 470.8
C-H: CCc1cccc(C(=O)[CH]Cc2ccccc2)c1 + hydrogen atom, [H] | 386.8
C-H: CCc1cccc(C(=O)C[CH]c2ccccc2)c1 + hydrogen atom, [H] | 368.2
C-H: CCc1cccc(C(=O)CCc2[c]cccc2)c1 + hydrogen atom, [H] | 470.3
C-H: CCc1cccc(C(=O)CCc2c[c]ccc2)c1 + hydrogen atom, [H] | 470.6
C-H: CCc1cccc(C(=O)CCc2cc[c]cc2)c1 + hydrogen atom, [H] | 472.2
C-H: CCc1[c]c(C(=O)CCc2ccccc2)ccc1 + hydrogen atom, [H] | 466.4